Computed enthalpies of isomers of C14H18F2N4O4 (gas phase, 298.15 K, machine-learned potential, ±1.4 kJ/mol):

isomer,relative enthalpy (kJ/mol)
O=[N+]([O-])[C@@]1(C(F)F)CC[C@H]2[C@@H](CO[C@H]2/N=N/c2cc(CO)c[nH]2)C1,0
O=[N+]([O-])[C@@]1(C(F)F)CC[C@H]2[C@@H](CO[C@@H]2/N=N\c2cc(CO)c[nH]2)C1,46